**Electron affinities of radicals (computed, isolated molecules, 298.15 K, from a machine-learned potential, ±0.5 kcal/mol)**

radical: anion | electron affinity (kcal/mol)
FN1CCOC([S])C1: FN1CCOC([S-])C1 | 58.8
N#C[C]1CN(N)CCO1: N#C[C-]1CN(N)CCO1 | 33.8
N#CC1CN([NH])CCO1: N#CC1CN([NH-])CCO1 | 19.9
N#CN1CCOC([O])C1: N#CN1CCOC([O-])C1 | 68.2
[NH]C(=O)C1CNCCO1: [NH-]C(=O)C1CNCCO1 | 68.0
NC(=O)C1C[N]CCO1: NC(=O)C1C[N-]CCO1 | 35.9
[NH]C(=O)N1CCOCC1: [NH-]C(=O)N1CCOCC1 | 64.1